## Computed vibrations (gas phase, harmonic)

### CC/C=C/C=N/C1CCC1, C9H15N

Harmonic vibrations (cm^-1): 42, 63, 74, 126, 147, 207, 224, 258, 322, 333, 400, 448, 527, 598, 661, 740, 789, 796, 853, 907, 918, 934, 946, 978, 986, 1010, 1031, 1068, 1101, 1108, 1128, 1170, 1202, 1204, 1251, 1252, 1261, 1272, 1277, 1290, 1296, 1327, 1354, 1386, 1414, 1425, 1479, 1481, 1491, 1508, 1516, 1517, 1671, 1709, 2977, 2998, 3021, 3043, 3048, 3068, 3069, 3074, 3117, 3121, 3124, 3130, 3131, 3140, 3192
Zero-point energy: 585 kJ/mol
Entropy at 298.15 K (vibrations below 60 cm^-1 counted as 60): 433.0 J/(mol K)
Rotational constants (GHz): 5.316, 0.395, 0.392

### CC/C=C/C=N\C1CCC1, C9H15N

Harmonic vibrations (cm^-1): 34, 57, 81, 132, 159, 194, 217, 280, 318, 326, 392, 540, 572, 589, 670, 738, 773, 791, 851, 910, 914, 935, 948, 957, 976, 1005, 1030, 1064, 1100, 1108, 1113, 1149, 1175, 1201, 1241, 1253, 1258, 1273, 1284, 1290, 1296, 1336, 1369, 1387, 1412, 1426, 1479, 1480, 1492, 1508, 1515, 1517, 1658, 1698, 3020, 3023, 3041, 3051, 3059, 3069, 3073, 3093, 3115, 3115, 3123, 3126, 3133, 3139, 3198
Zero-point energy: 585 kJ/mol
Entropy at 298.15 K (vibrations below 60 cm^-1 counted as 60): 431.3 J/(mol K)
Rotational constants (GHz): 2.668, 0.587, 0.508

### C[C@@H]1CN[C@@H]2NC[C@@H](S)C[C@H]2[C@H]1O[C@@H](Cl)C1CCCC1, C15H27ClN2OS

Harmonic vibrations (cm^-1): 20, 39, 44, 66, 80, 87, 112, 146, 153, 159, 174, 192, 203, 219, 242, 268, 282, 292, 318, 339, 348, 369, 411, 418, 451, 473, 486, 516, 540, 564, 616, 618, 670, 731, 738, 795, 800, 812, 836, 858, 860, 882, 884, 895, 908, 922, 926, 940, 953, 960, 972, 998, 1017, 1024, 1040, 1053, 1058, 1068, 1095, 1103, 1119, 1132, 1142, 1151, 1155, 1164, 1174, 1190, 1198, 1204, 1207, 1232, 1242, 1268, 1273, 1280, 1291, 1306, 1311, 1318, 1320, 1324, 1341, 1344, 1351, 1354, 1357, 1368, 1378, 1382, 1385, 1390, 1391, 1405, 1410, 1422, 1434, 1469, 1483, 1489, 1492, 1494, 1496, 1497, 1499, 1510, 1516, 1518, 2702, 2933, 2970, 3022, 3026, 3030, 3031, 3036, 3038, 3039, 3043, 3045, 3046, 3059, 3066, 3078, 3081, 3090, 3091, 3099, 3102, 3108, 3108, 3123, 3131, 3488, 3518
Zero-point energy: 1091 kJ/mol
Entropy at 298.15 K (vibrations below 60 cm^-1 counted as 60): 609.9 J/(mol K)
Rotational constants (GHz): 0.325, 0.215, 0.182